Computed proton affinities (gas phase, 298.15 K, from a machine-learned potential, ±0.02 eV)

**CC#CCC(O)C(O)Cl**

| ion formed | atom | proton affinity (eV) |
| --- | --- | --- |
| CC#CCC([OH2+])C(O)Cl | O | 8.377 |
| CC#CCC(O)C([OH2+])Cl | O | 7.994 |

**Nc1ccccc1F**

| ion formed | atom | proton affinity (eV) |
| --- | --- | --- |
| [NH3+]c1ccccc1F | N | 8.964 |